# Calculated conformers (isolated molecules, atoms numbered as in the SMILES, hydrogens last, ±0.1 kcal/mol)

## CC(=O)COC(=O)c1cccc(F)c1

{"conformer": "1", "shape": "C1-C2-C4-O5 -172°; C2-C4-O5-C6 72°; C4-O5-C6-O7 6°; O5-C6-C8-C9 -177°", "energy_above_the_lowest_kcal_per_mol": 0.00}
{"conformer": "2", "shape": "C1-C2-C4-O5 -171°; C2-C4-O5-C6 72°; C4-O5-C6-O7 5°; O5-C6-C8-C9 5°", "energy_above_the_lowest_kcal_per_mol": 0.03}
{"conformer": "3", "shape": "C1-C2-C4-O5 -2°; C2-C4-O5-C6 -80°; C4-O5-C6-O7 2°; O5-C6-C8-C9 179°", "energy_above_the_lowest_kcal_per_mol": 0.20}
{"conformer": "4", "shape": "C1-C2-C4-O5 4°; C2-C4-O5-C6 79°; C4-O5-C6-O7 -2°; O5-C6-C8-C9 -3°", "energy_above_the_lowest_kcal_per_mol": 0.25}
{"conformer": "5", "shape": "C1-C2-C4-O5 179°; C2-C4-O5-C6 179°; C4-O5-C6-O7 0°; O5-C6-C8-C9 0°", "energy_above_the_lowest_kcal_per_mol": 1.57}

## CS(=O)(=O)c1cc(/C(=N/O)OC(F)(F)F)cc2[nH]cnc12

{"conformer": "1", "shape": "C1-S2-C5-C6 127°; C6-C7-C8-N9 16°; C8-N9-O10-H26 -179°; C7-C8-O11-C12 91°; C8-O11-C12-F13 169°", "energy_above_the_lowest_kcal_per_mol": 0.00}
{"conformer": "2", "shape": "C1-S2-C5-C6 -128°; C6-C7-C8-N9 -4°; C8-N9-O10-H26 179°; C7-C8-O11-C12 113°; C8-O11-C12-F13 -8°", "energy_above_the_lowest_kcal_per_mol": 0.03}
{"conformer": "3", "shape": "C1-S2-C5-C6 127°; C6-C7-C8-N9 0°; C8-N9-O10-H26 179°; C7-C8-O11-C12 110°; C8-O11-C12-F13 120°", "energy_above_the_lowest_kcal_per_mol": 0.03}
{"conformer": "4", "shape": "C1-S2-C5-C6 127°; C6-C7-C8-N9 -174°; C8-N9-O10-H26 -179°; C7-C8-O11-C12 -115°; C8-O11-C12-F13 128°", "energy_above_the_lowest_kcal_per_mol": 0.79}
{"conformer": "5", "shape": "C1-S2-C5-C6 127°; C6-C7-C8-N9 178°; C8-N9-O10-H26 -180°; C7-C8-O11-C12 -110°; C8-O11-C12-F13 5°", "energy_above_the_lowest_kcal_per_mol": 0.82}